## Reaction enthalpies from bond strengths, calculated (gas phase, 298.15 K, bond dissociation enthalpies in kcal/mol, ±0.6 kcal/mol)

NC(=O)c1cscc1[N+](=O)[O-] + hydrogen sulfide (S) → NS + O=Cc1cscc1[N+](=O)[O-]: ΔH 32.4 kcal/mol
  broken: N-C in NC(=O)c1cscc1[N+](=O)[O-] 100.2, S-H in hydrogen sulfide (S) 90.9
  formed: N-S in NS 66.6, C-H in O=Cc1cscc1[N+](=O)[O-] 92.1

NCc1cscc1-c1ccccc1 + water (O) → NCO + c1ccc(-c2ccsc2)cc1: ΔH 8.6 kcal/mol
  broken: C-C in NCc1cscc1-c1ccccc1 97.5, O-H in water (O) 118.6
  formed: C-O in NCO 92.4, C-H in c1ccc(-c2ccsc2)cc1 115.1